Heats of reaction, calculated (isolated molecules, 298.15 K, machine-learned potential, ±3 kJ/mol)

reaction	type	ΔH (kJ/mol)
CC(=O)OCOC(=O)CC(C)C + C = CC + CC(C)CC(=O)OCOC=O	exchange of groups with methane	43
CC(=O)OCOC(=O)CC(C)C + ClCl = CC(=O)OC(Cl)OC(=O)CC(C)C + Cl	chlorination of a saturated carbon	-117